Electron affinities of radicals (computed, gas phase, 298.15 K, ±0.5 kcal/mol)

radical: anion | electron affinity (kcal/mol)
- O=C1OCC[C]1C1CO1: O=C1OCC[C-]1C1CO1 | 45.5
- CC(C)(C)CN=CC[O]: CC(C)(C)CN=CC[O-] | 49.6